Calculated conformers (isolated molecules, atoms numbered as in the SMILES, hydrogens last, machine-learned potential, ±0.1 kcal/mol):

**N[C@H](O)C(=O)CC1CCC1**

conformer	shape	relative energy (kcal/mol)
1	H11-N1-C2-O3 -64°; N1-C2-O3-H14 -121°; N1-C2-C4-O5 124°; C2-C4-C6-C7 -171°; C4-C6-C7-C8 69°; hydrogen bond O3-H···O5 1.97 Å	0.00
2	H11-N1-C2-O3 53°; N1-C2-O3-H14 -109°; N1-C2-C4-O5 113°; C2-C4-C6-C7 169°; C4-C6-C7-C8 -171°; hydrogen bond O3-H···O5 1.99 Å	0.70
3	H11-N1-C2-O3 -64°; N1-C2-O3-H14 -113°; N1-C2-C4-O5 117°; C2-C4-C6-C7 -79°; C4-C6-C7-C8 -168°; hydrogen bond O3-H···O5 1.98 Å	1.12
4	H11-N1-C2-O3 -63°; N1-C2-O3-H14 -124°; N1-C2-C4-O5 129°; C2-C4-C6-C7 -63°; C4-C6-C7-C8 -166°; hydrogen bond O3-H···O5 1.96 Å	1.16
5	H11-N1-C2-O3 -93°; N1-C2-O3-H14 -27°; N1-C2-C4-O5 -21°; C2-C4-C6-C7 169°; C4-C6-C7-C8 -70°; hydrogen bond N1-H···O5 2.15 Å	2.21

**C[C@H](CNN)[C@H](O)Cc1coc(N)c1**

conformer	shape	relative energy (kcal/mol)
1	C1-C2-C3-N4 174°; C2-C3-N4-N5 177°; C3-N4-N5-H22 82°; C1-C2-C6-O7 -165°; C2-C6-O7-H25 -53°	0.00
2	C1-C2-C3-N4 170°; C2-C3-N4-N5 178°; C3-N4-N5-H22 80°; C1-C2-C6-O7 -180°; C2-C6-O7-H25 -34°	0.42
3	C1-C2-C3-N4 175°; C2-C3-N4-N5 174°; C3-N4-N5-H22 -179°; C1-C2-C6-O7 -177°; C2-C6-O7-H25 -35°	0.45
4	C1-C2-C3-N4 -173°; C2-C3-N4-N5 -57°; C3-N4-N5-H22 -86°; C1-C2-C6-O7 68°; C2-C6-O7-H25 -178°	1.00
5	C1-C2-C3-N4 64°; C2-C3-N4-N5 76°; C3-N4-N5-H22 -87°; C1-C2-C6-O7 63°; C2-C6-O7-H25 -67°	1.66

**C[C@H](CNN)[C@@H](O)Cc1coc(N)c1**

conformer	shape	relative energy (kcal/mol)
1	C1-C2-C3-N4 177°; C2-C3-N4-N5 -73°; C3-N4-N5-H22 -31°; C1-C2-C6-O7 -175°; C2-C6-O7-H25 -49°	0.00
2	C1-C2-C3-N4 178°; C2-C3-N4-N5 -74°; C3-N4-N5-H22 -175°; C1-C2-C6-O7 -177°; C2-C6-O7-H25 -46°	1.44
3	C1-C2-C3-N4 -67°; C2-C3-N4-N5 -92°; C3-N4-N5-H22 -89°; C1-C2-C6-O7 168°; C2-C6-O7-H25 -75°	1.45
4	C1-C2-C3-N4 -172°; C2-C3-N4-N5 -71°; C3-N4-N5-H22 -78°; C1-C2-C6-O7 92°; C2-C6-O7-H25 65°	2.17
5	C1-C2-C3-N4 -64°; C2-C3-N4-N5 -176°; C3-N4-N5-H22 157°; C1-C2-C6-O7 67°; C2-C6-O7-H25 42°	2.79

**O=[N+]([O-])c1ccc(/C=C/C=N/C(F)F)cc1**

conformer	shape	relative energy (kcal/mol)
1	O1-N2-C4-C5 0°; C6-C7-C8-C9 0°; C8-C9-C10-N11 180°; C10-N11-C12-F13 -128°	0.00
2	O1-N2-C4-C5 179°; C6-C7-C8-C9 2°; C8-C9-C10-N11 4°; C10-N11-C12-F13 130°	2.31